## Calculated geometry (isolated molecules, Å, at the energy minimum)

21
C5H13NOSi
H 1.287 -0.306 2.095
C 0.387 -1.120 -0.593
H 1.397 -1.612 -3.098
H 0.084 2.238 -0.440
H 0.103 -2.172 -0.633
H 1.468 0.675 -2.393
H 0.538 0.963 3.056
H 0.734 2.623 1.155
C 0.336 0.169 2.337
Si 0.658 -0.559 -2.373
C -0.678 -0.346 0.114
H 1.522 1.406 0.157
C -0.330 0.747 1.090
H 1.334 -1.041 -0.059
C 0.553 1.815 0.448
O -2.151 -1.612 -0.963
H -3.109 -1.647 -0.997
H -0.623 -0.295 -3.049
H -0.304 -0.572 2.815
H -1.278 1.201 1.381
N -1.931 -0.557 -0.051

Structure: CC(C)/C(C[SiH3])=N/O

30
C11H14N2O3
H 2.525 -0.740 0.124
H -2.739 -0.463 -0.093
C -1.966 -1.218 0.037
C 0.398 2.141 1.583
O -2.758 0.147 -2.710
H 0.562 -2.267 -0.370
H 0.888 1.046 -2.355
C 1.928 0.064 0.533
H 1.391 -0.589 -1.929
C 0.948 0.664 -0.254
H 2.902 0.025 2.464
H -0.178 2.945 2.014
C 0.189 1.706 0.284
C -1.256 -1.508 -1.290
H -3.132 0.821 -3.281
C 2.150 0.481 1.840
H -1.257 -0.866 0.787
C 1.377 1.514 2.341
H 0.333 -2.794 -2.043
H -2.003 -1.884 -1.990
O 2.452 1.379 4.375
N -1.427 0.585 -2.582
C 0.700 0.215 -1.676
O 0.919 2.890 4.132
H -0.637 -3.494 -0.750
H -0.576 2.171 -0.324
C -0.721 -0.231 -1.891
N 1.600 1.962 3.721
H -2.432 -2.129 0.412
C -0.180 -2.572 -1.108

Structure: CC(C)/C(Cc1ccc([N+](=O)[O-])cc1)=N\O

25
C9H13NOS
C 0.694 0.139 -1.357
H 0.751 -2.172 -3.781
H -1.056 1.098 -0.693
C 1.024 -1.485 -2.995
H 0.367 2.137 -0.665
H -0.129 -1.879 0.987
H 2.780 2.240 1.499
C -0.808 0.032 1.777
S 2.391 -0.149 -1.299
C -2.116 0.804 1.941
H -0.958 -0.623 -2.507
N 1.204 1.264 1.681
H -1.951 1.756 2.442
C 0.008 1.130 -0.459
H -1.728 -1.917 1.742
O 2.086 2.015 0.876
H -2.584 1.002 0.975
C 0.202 0.841 1.008
H -0.374 -0.127 2.765
H -2.821 0.221 2.533
C 0.104 -0.647 -2.309
C -1.057 -1.325 1.121
C 2.301 -1.321 -2.544
H -1.522 -1.210 0.142
H 3.194 -1.822 -2.879

Structure: CC(C)/C(Cc1cccs1)=N/O

25
C9H13NOS
H -0.676 -3.047 -0.376
C 1.417 0.331 1.882
S 0.204 2.365 0.936
H -1.276 1.319 -3.804
C 1.401 0.424 -0.698
H 1.096 0.769 4.032
C 0.265 2.190 2.639
H -1.199 -1.367 -2.073
O -1.268 0.646 -3.121
C -1.878 -0.571 -0.214
N -0.069 0.941 -2.444
C 0.008 -2.211 -0.523
H 0.424 -1.950 0.450
H -0.196 2.926 3.275
H 2.023 -0.467 -0.612
H 1.965 1.174 -1.251
H 0.819 -2.552 -1.167
H -2.421 0.261 -0.658
C 0.942 1.064 3.006
C 1.093 0.911 0.687
H 1.977 -0.590 1.952
C 0.157 0.116 -1.491
H -2.576 -1.391 -0.044
C -0.748 -1.038 -1.137
H -1.483 -0.253 0.751

Structure: CC(C)/C(Cc1cccs1)=N\O

28
C9H17NO
C -1.465 2.478 -0.195
C -0.335 3.530 -0.245
H 1.645 2.419 -0.145
H 1.940 -3.203 0.356
C -0.382 1.383 -0.220
C 0.628 -0.805 0.653
H 2.146 -3.143 -1.395
H -0.450 4.428 0.355
H 1.538 -0.210 0.767
H -0.612 -3.214 0.020
C 0.762 -1.672 -0.608
H -0.101 3.813 -1.270
N -1.653 -0.014 1.196
O -1.695 -1.213 1.939
C -0.472 -2.538 -0.824
H 0.537 -1.451 1.525
H -1.375 -1.936 -0.917
H -1.978 2.480 0.764
H 2.908 -1.920 -0.374
C 0.639 2.447 0.268
H -0.145 1.109 -1.252
H -0.365 -3.137 -1.728
H 0.693 2.447 1.357
C -0.535 0.141 0.595
H -2.202 2.475 -0.994
H 0.875 -1.007 -1.470
C 2.015 -2.532 -0.502
H -2.563 -1.158 2.343

Structure: CC(C)C/C(=N\O)C1CCC1

30
C8H19NOSi
H 3.117 -0.825 2.493
H -0.608 1.387 -0.919
H -0.918 -0.620 -2.372
H -2.391 -0.792 0.239
C -1.717 0.103 -2.215
C 2.214 -1.317 2.125
H -2.717 2.563 -1.513
C 1.105 1.427 1.525
C -2.679 1.849 -0.691
C -1.515 -0.142 0.288
H 0.643 2.113 0.816
H 0.464 1.372 2.406
H -2.548 2.405 0.238
H 2.028 0.494 -1.472
H 3.463 0.301 -0.463
C -0.270 -0.990 0.293
H -1.569 0.423 1.222
C -1.556 0.840 -0.892
H 0.498 -3.775 -0.442
H -3.643 1.339 -0.645
H 2.662 -1.122 -1.146
H 2.482 -2.299 1.744
H 2.054 1.867 1.840
C 2.495 -0.136 -0.713
H -2.663 -0.442 -2.229
Si 1.418 -0.271 0.804
O 0.776 -2.910 -0.134
H 1.540 -1.453 2.972
H -1.717 0.804 -3.050
N -0.446 -2.194 -0.109

Structure: CC(C)C/C(=N/O)[Si](C)(C)C